Vibrations, computed (isolated molecules, harmonic)

O=C(O)/C=C\[C@H]1C[C@@H]1c1ccc(Cl)cc1, C12H11ClO2

Vibrational wavenumbers, cm⁻¹: 22, 42, 45, 60, 118, 138, 174, 227, 264, 303, 323, 364, 395, 415, 432, 471, 531, 557, 610, 639, 656, 716, 726, 733, 793, 828, 836, 838, 846, 877, 923, 955, 962, 971, 979, 1010, 1034, 1067, 1104, 1120, 1122, 1129, 1149, 1183, 1202, 1205, 1244, 1280, 1303, 1322, 1332, 1344, 1409, 1447, 1480, 1501, 1537, 1620, 1649, 1690, 1790, 3136, 3142, 3161, 3179, 3181, 3211, 3212, 3212, 3227, 3237, 3776
Zero-point energy: 5.500 eV
Entropy at 298.15 K (vibrations below 60 cm^-1 counted as 60): 494.1 J/(mol K)
Rotational constants (GHz): 1.107, 0.206, 0.188

N#C[C@H]1CN1C(=O)O, C4H4N2O2

Vibrational wavenumbers, cm⁻¹: 68, 114, 157, 259, 273, 442, 528, 575, 599, 612, 780, 815, 827, 968, 1035, 1052, 1107, 1144, 1162, 1196, 1285, 1404, 1446, 1518, 1817, 2306, 3141, 3183, 3246, 3799
Zero-point energy: 2.285 eV
Entropy at 298.15 K (vibrations below 60 cm^-1 counted as 60): 357.3 J/(mol K)
Rotational constants (GHz): 5.454, 1.253, 1.103